Reaction thermochemistry, computed (gas phase, 298.15 K, ±0.02 eV)

reaction: type, heat of reaction (eV)
C#CC=N + methane (C) → acetylene (C#C) + CC=N: exchange of groups with methane, 0.200
C#CC=N + hydrogen ([H][H]) → C=CC=N: hydrogenation of the C#C bond to C=C, -1.956
C#CC=N + hydrogen ([H][H]) → aminomethylacetylene (C#CCN): hydrogenation of the C=N bond, -1.026
C#CC=N + methane (C) → propyne (C#CC) + C=N: exchange of groups with methane, 0.218
ClCCCCCBr + hydrogen chloride (Cl) → ClCCCCCCl + hydrogen bromide (Br): exchange of bromine for chlorine, 0.100
ClCCCCCBr → C=CCCCBr + hydrogen chloride (Cl): loss of hydrogen chloride, 0.613
ClCCCCCBr → C=CCCCCl + hydrogen bromide (Br): loss of hydrogen bromide, 0.710
ClCCCCCBr + chlorine (ClCl) → ClC(Cl)CCCCBr + hydrogen chloride (Cl): chlorination of a saturated carbon, -1.195
ClCCCCCBr + chlorine (ClCl) → ClCCCCC(Cl)Br + hydrogen chloride (Cl): chlorination of a saturated carbon, -1.154
ClCCCCCBr + water (O) → OCCCCCBr + hydrogen chloride (Cl): exchange of chlorine for hydroxyl, 0.275
ClCCCCCBr + methane (C) → CCCCCBr + chloromethane (CCl): exchange of groups with methane, 0.199
ClCCCCCBr + ammonia (N) → NCCCCCCl + hydrogen bromide (Br): exchange of bromine for amino, 0.261
O=CC1CC(CO)CO1 + methane (C) → CC1COC(C=O)C1 + methanol (CO): exchange of groups with methane, 0.264
O=CC1CC(CO)CO1 + hydrogen ([H][H]) → OCC1COC(CO)C1: hydrogenation of the C=O bond, -0.893
O=CC1CC(CO)CO1 + hydroxylamine (NO) → OCC1COC(C=NO)C1 + water (O): oxime formation, -0.553
O=CC1CC(CO)CO1 + chlorine (ClCl) → O=CC1CC(C(O)Cl)CO1 + hydrogen chloride (Cl): chlorination of a saturated carbon, -1.438
O=CC1CC(CO)CO1 + methylamine (CN) → CN=CC1CC(CO)CO1 + water (O): imine formation with methylamine, -0.308
O=CC1CC(CO)CO1 → O=CC1COC(C=O)C1 + hydrogen ([H][H]): loss of hydrogen from the alcohol, 0.801
O=CC1CC(CO)CO1 + chlorine (ClCl) → O=CC1CC(Cl)(CO)CO1 + hydrogen chloride (Cl): chlorination of a saturated carbon, -1.388
O=CC1CC(CO)CO1 → C=C1COC(C=O)C1 + water (O): loss of water, 0.407